**Bonds broken and formed (calculated, gas phase, 298.15 K, bond dissociation enthalpies in kJ/mol, ±3 kJ/mol)**

NC(=O)CNC(=O)c1cccc(CO)c1 + ClCl → OCCl + NC(=O)CNC(=O)c1cccc(Cl)c1; broken C-C in NC(=O)CNC(=O)c1cccc(CO)c1 416.4, Cl-Cl in ClCl 242.0; formed C-Cl in OCCl 348.1, C-Cl in NC(=O)CNC(=O)c1cccc(Cl)c1 403.7; ΔH 658.4 - 751.8 = -93.4 kJ/mol

NC(=O)c1cccc(C(=O)NCC2CC2)c1 + N → NNCC1CC1 + NC(=O)c1cccc(C=O)c1; broken N-C in NC(=O)c1cccc(C(=O)NCC2CC2)c1 406.2, N-H in N 448.6; formed N-N in NNCC1CC1 269.5, C-H in NC(=O)c1cccc(C=O)c1 382.0; ΔH 854.8 - 651.5 = 203.3 kJ/mol

NC(=O)c1cccc(C(=O)NCO)c1 + C → CC(=O)c1cccc(C(=O)NCO)c1 + N; broken C-N in NC(=O)c1cccc(C(=O)NCO)c1 413.3, C-H in C 438.0; formed C-C in CC(=O)c1cccc(C(=O)NCO)c1 358.4, N-H in N 448.6; ΔH 851.3 - 807.0 = 44.3 kJ/mol